Geometry and vibrations, computed (gas phase, Å, at the energy minimum)

C=Cc1ccc(C(N)=O)o1, C7H7NO2:

Harmonic vibrations (cm^-1): 62, 115, 126, 138, 153, 235, 279, 395, 466, 508, 545, 580, 624, 659, 698, 739, 766, 824, 893, 925, 964, 975, 1008, 1026, 1052, 1092, 1176, 1235, 1288, 1317, 1386, 1400, 1441, 1562, 1609, 1641, 1690, 1757, 3164, 3187, 3260, 3261, 3281, 3615, 3757
Zero-point energy: 81.3 kcal/mol
Entropy at 298.15 K (vibrations below 60 cm^-1 counted as 60): 401.2 J/(mol K)
Rotational constants (GHz): 2.919, 0.899, 0.687

17
C7H7NO2
H -0.0646 -0.5055 -2.9414
C -0.1289 1.2164 -0.1645
H 0.4289 -3.9640 0.6578
C -0.0624 -0.1224 -1.9362
O 0.0224 -0.0617 0.2938
H -0.1720 2.6493 2.8154
C -0.1863 1.2333 -1.5213
C -0.2049 2.3157 0.8128
H 0.2978 -2.3250 1.5062
C 0.2129 -2.2936 -0.6028
H -0.3031 2.1148 -2.1249
N -0.0946 1.9401 2.1112
C 0.3192 -2.8931 0.5878
C 0.0610 -0.8717 -0.8008
H -0.0115 0.9759 2.3691
H 0.2367 -2.8771 -1.5134
O -0.3505 3.4685 0.4512

NCCC(=O)OC(=O)CCO, C6H11NO4:

Harmonic vibrations (cm^-1): 34, 56, 68, 116, 143, 182, 212, 222, 263, 318, 360, 398, 454, 480, 541, 615, 666, 720, 741, 763, 880, 895, 916, 929, 972, 1007, 1057, 1075, 1105, 1114, 1130, 1187, 1218, 1256, 1273, 1305, 1332, 1366, 1387, 1416, 1434, 1460, 1482, 1498, 1518, 1527, 1657, 1816, 1834, 3021, 3040, 3055, 3083, 3098, 3106, 3139, 3156, 3483, 3567, 3579
Zero-point energy: 114.0 kcal/mol
Entropy at 298.15 K (vibrations below 60 cm^-1 counted as 60): 446.9 J/(mol K)
Rotational constants (GHz): 1.445, 0.870, 0.724

22
C6H11NO4
C 2.4064 0.0681 0.9394
O -1.3474 2.7317 -0.4986
C -1.1997 1.5821 -0.2153
H 2.3956 1.0181 0.4005
N -0.2826 -1.2277 -1.2752
C -0.0601 0.2028 1.4529
O 2.2714 -1.0247 0.0617
H -2.8824 0.9586 -1.2526
H 0.1228 -1.8018 -2.0043
H 1.4860 0.9316 2.6795
H -0.7181 -1.8648 -0.6177
H -2.3843 -0.1884 0.0019
O -0.1178 1.2781 0.6046
C -1.2977 -0.3461 -1.8566
H 1.4361 -0.9278 -0.4256
H -0.8037 0.3265 -2.5578
O -0.9974 -0.4914 1.7281
H 1.3567 -0.8362 2.6035
H 3.3769 -0.0344 1.4211
H -2.0568 -0.8985 -2.4165
C -2.0310 0.4662 -0.7897
C 1.3269 0.0780 2.0166

CN(C)C/C=C/C(=O)CF, C7H12FNO:

Harmonic vibrations (cm^-1): 24, 59, 65, 85, 121, 163, 234, 253, 273, 298, 358, 387, 443, 474, 516, 564, 615, 809, 862, 905, 986, 1019, 1031, 1060, 1070, 1091, 1117, 1125, 1172, 1205, 1213, 1267, 1288, 1308, 1312, 1356, 1388, 1400, 1444, 1471, 1483, 1488, 1492, 1504, 1507, 1518, 1683, 1752, 2929, 2938, 2944, 3048, 3072, 3079, 3085, 3127, 3132, 3133, 3167, 3202
Zero-point energy: 116.0 kcal/mol
Entropy at 298.15 K (vibrations below 60 cm^-1 counted as 60): 448.8 J/(mol K)
Rotational constants (GHz): 2.877, 0.497, 0.468

22
C7H12FNO
F 1.0159 -3.9534 0.2432
H -1.2499 0.5672 1.3792
N -0.8737 1.8347 -0.2439
H -2.5206 0.5448 0.1403
C -0.0886 0.8488 -0.9700
H -0.9030 3.1901 -1.8322
C 1.9782 -3.3408 1.0233
O 2.7301 -1.2007 1.5932
C -1.7973 1.1850 0.6702
H 1.8134 -3.6166 2.0634
C -1.6023 2.6784 -1.1734
H 0.4971 1.3837 -1.7221
H 1.4866 0.7350 0.5703
H -0.7288 0.1269 -1.5040
H 0.3412 -1.8540 -0.6007
H 2.9588 -3.6938 0.7078
H -2.1652 3.4269 -0.6190
C 0.8546 0.1259 -0.0668
H -2.3486 1.9409 1.2259
H -2.3091 2.1042 -1.7926
C 1.9449 -1.8281 0.9119
C 0.9662 -1.2051 -0.0039

CC/C(C)=C\c1ccc([N+](=O)[O-])cc1, C11H13NO2:

Harmonic vibrations (cm^-1): 33, 56, 61, 85, 122, 175, 178, 201, 251, 255, 285, 322, 375, 416, 428, 488, 512, 534, 579, 638, 683, 710, 759, 784, 811, 844, 847, 854, 876, 898, 980, 989, 998, 1026, 1034, 1048, 1094, 1113, 1123, 1135, 1200, 1212, 1247, 1306, 1324, 1339, 1348, 1385, 1399, 1416, 1419, 1439, 1485, 1496, 1504, 1508, 1519, 1534, 1580, 1646, 1648, 1703, 3029, 3034, 3041, 3089, 3096, 3117, 3124, 3128, 3140, 3188, 3215, 3235, 3236
Zero-point energy: 138.6 kcal/mol
Entropy at 298.15 K (vibrations below 60 cm^-1 counted as 60): 484.6 J/(mol K)
Rotational constants (GHz): 1.812, 0.306, 0.268

27
C11H13NO2
C -2.1052 -2.1406 -1.8124
H -2.1365 -1.8976 -2.8756
C 0.5779 1.0351 0.1989
C -0.4914 0.3032 0.7284
C -1.0413 -1.3466 -1.1120
C 1.3734 1.8311 1.0101
C -0.7595 0.4172 2.0990
H -3.0896 -1.9492 -1.3914
C 0.3588 -1.5650 -1.6133
H 2.1937 2.4053 0.6096
H 0.5118 -2.6422 -1.7191
H -0.1683 1.2881 3.9829
H 1.6426 -1.0810 -3.2928
C 1.0874 1.8968 2.3640
C 0.0266 1.2027 2.9259
N 1.9205 2.7398 3.2261
C -1.3742 -0.5403 -0.0902
H -2.4153 -0.5305 0.2159
H 0.7729 1.0079 -0.8623
H 1.0850 -1.2146 -0.8818
O 1.6459 2.7797 4.4169
C 0.6195 -0.9011 -2.9665
H -1.8955 -3.2092 -1.7369
H -0.0483 -1.2915 -3.7330
H -1.5943 -0.1271 2.5191
H 0.4634 0.1762 -2.9131
O 2.8399 3.3533 2.7036

NC[C@@]1(C(F)F)C[C@@H]2[C@H](/N=C\c3cnns3)CC[C@@H]21, C12H16F2N4S:

Harmonic vibrations (cm^-1): 21, 35, 44, 66, 82, 101, 114, 160, 173, 210, 219, 233, 241, 282, 299, 308, 351, 384, 419, 467, 496, 520, 538, 575, 583, 617, 627, 635, 649, 716, 761, 763, 781, 828, 850, 861, 870, 891, 899, 908, 931, 942, 959, 973, 1036, 1041, 1050, 1074, 1088, 1093, 1113, 1121, 1138, 1151, 1161, 1185, 1212, 1215, 1221, 1236, 1252, 1265, 1271, 1298, 1310, 1318, 1327, 1331, 1349, 1350, 1362, 1394, 1403, 1416, 1428, 1429, 1490, 1494, 1498, 1506, 1517, 1670, 1675, 2981, 3021, 3048, 3073, 3074, 3079, 3085, 3097, 3098, 3106, 3107, 3128, 3143, 3236, 3516, 3601
Zero-point energy: 176.2 kcal/mol
Entropy at 298.15 K (vibrations below 60 cm^-1 counted as 60): 560.9 J/(mol K)
Rotational constants (GHz): 0.817, 0.164, 0.154

35
C12H16F2N4S
F -1.7143 -0.6575 -2.8125
C 0.0817 -2.2396 2.4720
C -2.0709 -0.3454 0.2910
H 1.9993 0.6230 -3.0923
N 1.6659 -1.1170 5.6156
H 1.1896 -3.0528 4.9325
H -2.9537 -0.4087 0.9253
N 1.5813 0.1118 5.2361
H -2.5543 1.1367 -1.2486
S 0.8499 0.2437 3.7293
C -1.9114 1.0219 -0.3776
N 1.0118 2.5287 -3.0872
H 2.0097 1.5081 -1.5725
H -0.0382 -1.5930 -1.2401
C 0.6353 -1.4343 3.5703
H 0.8094 2.3763 -4.0664
H 1.7702 3.1942 -3.0541
C 0.6066 -0.7267 -1.1177
H -0.0833 2.1988 -0.5830
H -0.8467 0.1101 1.9892
C 1.1578 -1.9970 4.7145
C 0.1810 0.4959 -1.9615
F -0.0802 -0.2376 -4.1933
H -2.1853 1.8091 0.3270
C -0.4140 1.1677 -0.6915
H 1.1841 0.3977 0.7116
C 0.2954 0.0780 0.1698
H -2.1327 -1.1419 -0.4483
C 1.4018 1.2731 -2.4472
H 1.6418 -1.0369 -1.2513
C -0.7593 0.2625 -3.1160
N -0.5183 -1.9015 1.4019
C -0.7767 -0.5130 1.0882
H 0.2313 -3.3067 2.6247
H -1.2649 1.1725 -3.4379

NC[C@@]1(C(F)F)C[C@H]2[C@@H](/N=C/c3cnns3)CC[C@H]21, C12H16F2N4S:

Harmonic vibrations (cm^-1): 24, 33, 38, 78, 80, 103, 125, 141, 154, 177, 218, 230, 262, 264, 311, 322, 340, 358, 422, 437, 494, 501, 548, 555, 583, 607, 629, 634, 644, 720, 738, 760, 783, 849, 854, 868, 874, 886, 904, 920, 947, 954, 971, 976, 1040, 1052, 1056, 1060, 1088, 1097, 1118, 1124, 1126, 1127, 1164, 1201, 1213, 1232, 1237, 1242, 1256, 1267, 1283, 1286, 1303, 1309, 1317, 1338, 1343, 1351, 1360, 1376, 1392, 1408, 1424, 1426, 1486, 1495, 1510, 1521, 1533, 1659, 1688, 2965, 3012, 3034, 3048, 3054, 3067, 3082, 3099, 3107, 3109, 3116, 3128, 3136, 3238, 3505, 3593
Zero-point energy: 176.0 kcal/mol
Entropy at 298.15 K (vibrations below 60 cm^-1 counted as 60): 564.1 J/(mol K)
Rotational constants (GHz): 0.788, 0.140, 0.135

35
C12H16F2N4S
N -1.3665 -2.1458 -5.9813
H -1.3101 0.2079 0.2643
C 1.2290 0.1022 1.6060
C -0.1994 0.3382 2.1807
H -0.4572 2.3356 1.4530
N -2.4267 -1.6150 -5.4767
C 1.0591 -0.2822 -0.8292
H -1.4100 -0.4024 3.8360
F 0.4143 0.1173 4.4428
H 0.8302 -1.8987 0.6362
H 1.4597 -1.5112 -3.0441
N -2.1099 1.7631 2.6927
H -2.6541 1.4836 1.8864
H 1.8693 1.6907 -1.3266
H 2.0257 -0.7313 -1.0982
H 0.2797 1.7000 -0.5724
H -0.1420 2.2344 3.1823
H 2.9552 1.0456 0.7520
N 0.0713 -0.5154 -1.8595
C -0.6844 1.7666 2.3596
F 0.0032 -1.7188 3.3338
C 0.4380 -1.1450 -2.9014
H -1.4646 -1.2645 1.2343
H 1.7823 2.2185 1.3192
H 0.6632 -2.4653 -5.5000
C -0.2757 -2.0510 -5.1699
C 0.6176 -0.8388 0.5247
H -2.4167 2.6934 2.9403
C -0.8043 -0.4378 0.9814
S -2.1385 -0.9596 -3.9552
C 1.8861 1.2500 0.8314
C 1.2566 1.2132 -0.5632
C -0.5060 -1.4125 -3.9768
C -0.3852 -0.4165 3.4749
H 1.9109 -0.3483 2.3228